Proton affinities, calculated (gas phase, 298.15 K, ±1.9 kJ/mol)

[SiH3]CC=CS

| ion formed | atom | proton affinity (kJ/mol) |
| --- | --- | --- |
| [SiH3]CC=C[SH2+] | S | 793.4 |

COc1ccc(C=CCl)cc1

| ion formed | atom | proton affinity (kJ/mol) |
| --- | --- | --- |
| C[OH+]c1ccc(C=CCl)cc1 | O | 780.0 |

OB(O)C=CCl

| ion formed | atom | proton affinity (kJ/mol) |
| --- | --- | --- |
| OB([OH2+])C=CCl | O | 747.6 |

BrCC=Cc1ccncc1

| ion formed | atom | proton affinity (kJ/mol) |
| --- | --- | --- |
| BrCC=Cc1cc[nH+]cc1 | N | 945.6 |